# Electron affinities of radicals, calculated (isolated molecules, 298.15 K, machine-learned potential, ±2 kJ/mol)

radical,anion,electron affinity (kJ/mol)
CC(=O)[CH]n1cccn1,CC(=O)[CH-]n1cccn1,191
[CH2]C(=O)Cn1cccn1,[CH2-]C(=O)Cn1cccn1,212